# Conformers of N[C@@H]1CO[C@@H]2SCC[C@@H]12 (calculated, gas phase, atoms numbered as in the SMILES, hydrogens last, machine-learned potential, ±0.4 kJ/mol)

conformer: shape | ΔE (kJ/mol)
1: H10-N1-C2-C3 66° | 0.00
2: H10-N1-C2-C3 52° | 0.57